Computed electron affinities of radicals (isolated molecules, 298.15 K, ±0.02 eV)

radical	anion	electron affinity (eV)
[C]#Cc1cocc1C(F)(F)F	[C-]#Cc1cocc1C(F)(F)F	3.406
[O]C(=O)CN=CCCc1ccccc1	O=C([O-])CN=CCCc1ccccc1	3.782
O=C(O)[CH]N=CCCc1ccccc1	O=C(O)[CH-]N=CCCc1ccccc1	2.132
COc1ccc(C([O])C(O)CF)cc1	COc1ccc(C([O-])C(O)CF)cc1	2.962
COc1ccc(C(O)C([O])CF)cc1	COc1ccc(C(O)C([O-])CF)cc1	3.011
[CH2]C(=O)NC1CC(CN)OC1=O	[CH2-]C(=O)NC1CC(CN)OC1=O	1.908
CC(=O)[N]C1CC(CN)OC1=O	CC(=O)[N-]C1CC(CN)OC1=O	3.114
CC(=O)N[C]1CC(CN)OC1=O	CC(=O)N[C-]1CC(CN)OC1=O	1.745
CC(=O)NC1CC(C[NH])OC1=O	CC(=O)NC1CC(C[NH-])OC1=O	1.452
Cc1cncc([O])c1	Cc1cncc([O-])c1	2.496
[NH]C(=O)COCc1ccccc1	[NH-]C(=O)COCc1ccccc1	3.176
NC(=O)[CH]OCc1ccccc1	NC(=O)[CH-]OCc1ccccc1	1.292
C=CC(C[O])SC=CC(=C)C	C=CC(C[O-])SC=CC(=C)C	2.543
COCOC(=O)[N]CF	COCOC(=O)[N-]CF	3.204